**Reaction enthalpies from bond strengths (calculated, gas phase, 298.15 K, bond dissociation enthalpies in kJ/mol, from a machine-learned potential, ±2 kJ/mol)**

isopropylbenzene, CC(C)c1ccccc1 + bromine, BrBr → hydrogen bromide, Br + CC(C)c1ccccc1Br
Broken: H-C in isopropylbenzene, CC(C)c1ccccc1 468.2, Br-Br in bromine, BrBr 192.5
Formed: H-Br in hydrogen bromide, Br 364.7, C-Br in CC(C)c1ccccc1Br 340.3
ΔH = 660.7 - 705.0 = -44.3 kJ/mol

CC(=O)c1cc(C)n[nH]1 + methane, C → ethane, CC + CC(=O)c1ccn[nH]1
Broken: C-C in CC(=O)c1cc(C)n[nH]1 460.2, C-H in methane, C 438.0
Formed: C-C in ethane, CC 376.5, C-H in CC(=O)c1ccn[nH]1 493.3
ΔH = 898.2 - 869.8 = 28.4 kJ/mol

CC(=N)OCc1ccc(Cl)cc1 + hydrogen peroxide, OO → CC(=N)O + OOCc1ccc(Cl)cc1
Broken: C-O in CC(=N)OCc1ccc(Cl)cc1 410.1, O-O in hydrogen peroxide, OO 209.5
Formed: C-O in CC(=N)O 451.0, O-O in OOCc1ccc(Cl)cc1 186.6
ΔH = 619.6 - 637.6 = -18.0 kJ/mol